A relaxed molecule, calculated positions (Å). Atoms in the order of the SMILES, hydrogens last

N1: at (0.530, 3.318, 0.119)
C2: at (0.101, 2.044, 0.472)
C3: at (0.213, 0.941, -0.277)
C4: at (-0.381, -0.382, 0.115)
C5: at (-1.508, -0.675, -0.851)
O6: at (-1.499, -1.564, -1.670)
C7: at (0.646, -1.505, 0.141)
N8: at (0.024, -2.752, 0.580)
H9: at (1.184, 3.345, -0.646)
H10: at (0.835, 3.886, 0.890)
H11: at (-0.414, 1.998, 1.424)
H12: at (0.728, 0.986, -1.232)
H13: at (-0.836, -0.288, 1.106)
H14: at (-2.360, 0.027, -0.792)
H15: at (1.424, -1.235, 0.854)
H16: at (1.114, -1.575, -0.848)
H17: at (0.734, -3.439, 0.791)
H18: at (-0.535, -3.128, -0.174)

Bonds of each atom but hydrogen, with their lengths:
N1: C2 1.390, H9 1.007, H10 1.005
C2: N1 1.390, C3 1.338, H11 1.083
C3: C2 1.338, C4 1.502, H12 1.086
C4: C3 1.502, C5 1.513, C7 1.522, H13 1.095
C5: C4 1.513, O6 1.209, H14 1.106
O6: C5 1.209
C7: C4 1.522, N8 1.461, H15 1.089, H16 1.096
N8: C7 1.461, H17 1.010, H18 1.011

Double bonds: C2=C3, C5=O6

SMILES: N/C=C/[C@@H](C=O)CN